Proton affinities of O=Cc1nc(O)c[nH]1, calculated (isolated molecules, 298.15 K, ±0.5 kcal/mol)

| ion formed | atom | proton affinity (kcal/mol) |
| --- | --- | --- |
| O=Cc1[nH]cc(O)[nH+]1 | N | 211.8 |
| Oc1c[nH]c(C=[OH+])n1 | O | 203.3 |
| O=Cc1nc([OH2+])c[nH]1 | O | 170.7 |